Computed bond dissociation enthalpies (isolated molecules, 298.15 K, ±1.9 kJ/mol)

CSCC(=O)NCS:

bond: radicals formed | bond dissociation enthalpy (kJ/mol)
C-S: [CH2]NC(=O)CSC + sulfanyl radical, [SH] | 290.2
C-S: C[S] + [CH2]C(=O)NCS | 298.4
C-S: methyl radical, [CH3] + O=C(C[S])NCS | 315.5
C-C: [CH2]SC + O=[C]NCS | 348.4
S-H: CSCC(=O)NC[S] + hydrogen atom, [H] | 369.9
C-H: CS[CH]C(=O)NCS + hydrogen atom, [H] | 373.8
C-N: CSCC([NH])=O + [CH2]S | 387.3
C-H: CSCC(=O)N[CH]S + hydrogen atom, [H] | 387.7
C-H: [CH2]SCC(=O)NCS + hydrogen atom, [H] | 399.5
C-N: CSC[C]=O + [NH]CS | 414.1
N-H: CSCC(=O)[N]CS + hydrogen atom, [H] | 457.9

COC(=O)C(O)C#N:

C-C: CO[C]=O + N#C[CH]O | 326.8
C-H: COC(=O)[C](O)C#N + hydrogen atom, [H] | 330.0
C-O: COC(=O)[CH]C#N + hydroxyl radical, [OH] | 345.3
C-O: methyl radical, [CH3] + N#CC(O)C([O])=O | 391.0
C-C: COC(=O)[CH]O + [C]#N | 412.2
C-H: [CH2]OC(=O)C(O)C#N + hydrogen atom, [H] | 421.9
C-O: methoxy radical, C[O] + N#CC(O)[C]=O | 432.9
O-H: COC(=O)C([O])C#N + hydrogen atom, [H] | 469.8